Calculated proton affinities (gas phase, 298.15 K, ±1.8 kJ/mol)

C=Cc1cccc(O)n1:

ion formed: atom; proton affinity (kJ/mol)
C=Cc1cccc(O)[nH+]1: N; 924
C=Cc1cccc([OH2+])n1: O; 742

O=C1NCC1F:

[OH+]=C1NCC1F: O; 829

OC(O)CBr:

OC([OH2+])CBr: O; 770

CC(=O)N=CF:

CC(=O)[NH+]=CF: N; 823
CC(=[OH+])N=CF: O; 809

CO[SiH2]C(C)(C)C:

C[OH+][SiH2]C(C)(C)C: O; 815

CC1NCNCC1C#N:

CC1[NH2+]CNCC1C#N: N; 923
CC1NC[NH2+]CC1C#N: N; 912
CC1NCNCC1C#[NH+]: N; 828